Dissociation curves, computed (gas phase, molecules kept rigid in the shapes that they have in contact, zero with the same shapes far apart, from a machine-learned potential, ±0.004 eV)

**CCC/C=N/O and acetylene, C#C, N···C**

distance (Å)	energy (eV)
2.96	-0.081
3.16	-0.146
3.36	-0.161
3.56	-0.153
3.76	-0.136
4.06	-0.107
4.36	-0.081
4.86	-0.050
5.36	-0.031
6.36	-0.013
7.36	-0.006
9.36	-0.002

**hydrogen fluoride, F and acetylene, C#C, H···C**

distance (Å)	energy (eV)
1.83	-0.070
2.03	-0.170
2.23	-0.192
2.43	-0.180
2.63	-0.156
2.93	-0.116
3.23	-0.084
3.73	-0.049
4.23	-0.029
5.23	-0.012
6.23	-0.005
8.23	-0.002

**CS(=O)(=O)CF and acetic acid, CC(=O)O, O···H**

distance (Å)	energy (eV)
1.43	-0.131
1.63	-0.404
1.83	-0.462
2.03	-0.432
2.23	-0.374
2.53	-0.283
2.83	-0.210
3.33	-0.129
3.83	-0.083
4.83	-0.039
5.83	-0.020
7.83	-0.008

**ammonium, [NH4+] and toluene, Cc1ccccc1, H···C**

distance (Å)	energy (eV)
1.84	-0.623
2.04	-0.851
2.24	-0.906
2.44	-0.873
2.64	-0.800
2.94	-0.671
3.24	-0.550
3.74	-0.394
4.24	-0.287
5.24	-0.160
6.24	-0.093
8.24	-0.040

**trimethylamine, CN(C)C and dimethyl sulfide, CSC, N···S**

distance (Å)	energy (eV)
3.35	-0.114
3.55	-0.178
3.75	-0.193
3.95	-0.184
4.15	-0.163
4.45	-0.128
4.75	-0.097
5.25	-0.059
5.75	-0.036
6.75	-0.015
7.75	-0.007
9.75	-0.002

**CP(C)/C=C/O and methane, C, O···C**

distance (Å)	energy (eV)
3.01	-0.024
3.21	-0.061
3.41	-0.069
3.61	-0.064
3.81	-0.055
4.11	-0.041
4.41	-0.030
4.91	-0.017
5.41	-0.011
6.41	-0.004
7.41	-0.002
9.41	-0.001